## Reaction enthalpies from bond strengths (calculated, isolated molecules, 298.15 K, bond dissociation enthalpies in kJ/mol, machine-learned potential, ±2 kJ/mol)

CC(=O)NC(C)(C)CC(N)=O + chloromethane (CCl) -> CCC(C)(C)NC(C)=O + NC(=O)Cl; broken C-C in CC(=O)NC(C)(C)CC(N)=O 385.2, C-Cl in chloromethane (CCl) 349.7; formed C-C in CCC(C)(C)NC(C)=O 379.8, C-Cl in NC(=O)Cl 353.2; ΔH 734.9 - 733.0 = 1.9 kJ/mol